# Geometry (calculated, gas phase, Å, at the energy minimum)

49
C15H26N2O5S
H -1.888 0.632 -0.810
H 0.068 0.717 -2.000
O 0.018 3.204 -2.364
H 0.087 -4.441 2.315
H 0.763 5.770 -0.486
C -2.216 -2.870 1.188
C 2.025 2.110 -2.858
C 0.989 0.749 2.329
H 0.061 -5.799 1.183
O 0.993 1.953 -0.653
N 1.048 -0.384 -0.472
C 0.835 5.145 -1.373
H 0.349 -4.272 -0.715
H -0.893 4.016 -0.689
H -1.904 -4.796 0.270
S -0.462 -0.256 2.372
C 0.449 -4.796 1.349
C 0.094 -1.434 -0.148
H -2.750 -1.349 -0.226
H 1.043 5.784 -2.228
H 1.148 1.000 3.376
H 2.133 2.735 -3.761
N 0.710 -2.583 0.442
H -1.833 -3.459 -0.841
H -3.244 -3.214 1.313
H -1.175 4.853 -2.233
C -1.530 -3.775 0.161
C 1.909 4.054 -1.238
H -1.163 1.543 0.501
C -2.295 -1.398 0.768
H 2.217 3.882 -0.211
H -0.435 -1.781 -1.050
H 0.817 1.642 1.736
O -0.102 -1.475 3.053
H -1.738 -2.961 2.162
O 2.530 1.022 -2.771
C -0.434 4.344 -1.624
O -1.522 0.549 2.916
H 1.812 0.176 1.918
H 1.755 -0.672 -1.134
H -2.955 -0.853 1.443
H 0.849 -2.434 1.433
C 0.282 0.744 -0.929
H 1.537 -4.847 1.391
C 0.008 -3.857 0.238
C 1.215 2.779 -1.752
C -0.963 -0.648 0.663
C -1.037 0.666 -0.131
H 2.796 4.285 -1.826
SMILES: C[C@H]1CCC[C@]2(S(C)(=O)=O)C[C@@H](O[C@]3(C=O)CCCO3)N[C@H]2N1

45
C16H23N5O
H -0.661 1.757 0.913
N 2.264 -4.699 -0.975
C -1.912 2.954 -0.324
H -3.217 4.452 0.537
H 0.489 -3.579 0.342
H 4.055 -3.639 -0.407
C 2.522 -3.247 0.972
H -0.973 1.005 -2.007
C 0.178 3.435 -1.711
H -1.899 -1.277 -1.042
C -0.784 3.941 -0.637
H -0.356 3.353 -2.662
H 2.027 -3.982 -1.651
N 2.851 -1.717 2.666
H -0.226 4.127 0.287
C -2.225 0.423 0.279
C -0.727 -1.657 1.975
N 1.558 -1.428 2.696
H -3.130 0.511 -0.325
H 3.608 -5.012 0.585
C 0.766 2.068 -1.357
H -2.539 0.336 1.318
C -0.042 -0.292 -0.581
C -2.808 3.474 0.789
H -1.211 4.899 -0.942
H -1.223 -2.247 2.746
C 0.719 -2.074 1.882
C -0.376 1.109 -1.091
C 3.200 -4.180 0.009
C -1.434 -0.836 -0.162
H 1.408 1.704 -2.161
N 1.192 -1.857 -2.273
H 0.979 4.160 -1.863
H 1.383 2.150 -0.457
O -1.428 -1.898 0.773
H -0.768 -0.609 2.284
C 1.156 -3.045 1.000
C 0.649 -1.157 -1.529
H -2.241 3.577 1.717
H 2.685 -5.463 -1.484
H -2.516 2.818 -1.230
H 0.602 -0.183 0.296
C -1.292 1.610 0.024
N 3.340 -2.585 1.806
H -3.643 2.800 0.979
SMILES: C[C@H]1CCC[C@H]2[C@H](C#N)[C@@H](OCc3cc(CN)nnn3)C[C@@H]21

47
C15H27N3O2
H 1.505 2.735 2.911
H -0.807 3.162 -0.715
H -3.410 0.807 1.754
H 4.196 -0.892 -1.063
O 2.977 0.382 1.557
H 0.332 3.299 0.954
C -3.267 -1.616 0.481
H 3.583 -2.510 -0.714
H -1.253 -5.304 -0.754
C 2.196 -0.925 -0.241
H -3.840 0.173 -0.552
H -1.755 0.274 1.656
C -0.644 -0.297 -0.668
H -1.793 1.961 -1.497
H 1.816 -0.080 -2.195
H -1.901 -5.016 -2.258
H -0.583 -0.757 0.328
H -3.559 -2.270 -0.337
C 0.935 1.255 0.572
C -0.714 -3.564 -1.572
H 1.821 3.138 0.038
H 2.435 3.823 2.148
H 1.626 -1.562 0.443
O -1.982 -0.305 -1.094
H 2.844 1.089 -0.383
C 3.613 -1.483 -0.352
H 4.122 -1.456 0.606
C -0.330 -2.420 -1.608
C 2.261 0.490 0.339
C 1.542 -0.970 -1.624
H -1.683 2.635 1.462
H -4.076 -1.574 1.211
N -1.114 -4.862 -1.647
H -2.390 -2.048 0.964
N 2.077 2.880 2.088
C -2.956 -0.226 -0.048
C -0.060 1.137 -0.600
C 1.254 2.725 0.876
H 0.472 0.818 1.466
C -2.145 2.125 0.613
H 1.924 -1.826 -2.176
N 0.083 -1.128 -1.618
H 2.974 1.272 1.946
C -1.210 2.156 -0.600
C -2.560 0.727 1.073
H 0.482 1.320 -1.532
H -3.037 2.704 0.363
SMILES: C[C@H]1CCC[C@H]2[C@H](CN)[C@@H](O)[C@H](C)CN(C#CN)[C@@H]2O1